Calculated effects of one substituent (isolated molecules, 298.15 K, ±3 kJ/mol)

Bond dissociation enthalpy:

substituent: molecule, product, bond dissociation enthalpy (kJ/mol)
formyl: O=CC(S)NC(=O)c1ccccc1, O=C[CH]S + [NH]C(=O)c1ccccc1, 321.4
acetyl: CC(=O)C(S)NC(=O)c1ccccc1, CC(=O)[CH]S + [NH]C(=O)c1ccccc1, 321.6
vinyl: C=CC(S)NC(=O)c1ccccc1, C=C[CH]S + [NH]C(=O)c1ccccc1, 323.3
ethynyl: C#CC(S)NC(=O)c1ccccc1, C#C[CH]S + [NH]C(=O)c1ccccc1, 325.1
cyano: N#CC(S)NC(=O)c1ccccc1, N#C[CH]S + [NH]C(=O)c1ccccc1, 327.5
carboxy: O=C(NC(S)C(=O)O)c1ccccc1, [NH]C(=O)c1ccccc1 + O=C(O)[CH]S, 331.1
phenyl: O=C(NC(S)c1ccccc1)c1ccccc1, [NH]C(=O)c1ccccc1 + S[CH]c1ccccc1, 333.1
methoxycarbonyl: COC(=O)C(S)NC(=O)c1ccccc1, COC(=O)[CH]S + [NH]C(=O)c1ccccc1, 333.3
carbamoyl: NC(=O)C(S)NC(=O)c1ccccc1, NC(=O)[CH]S + [NH]C(=O)c1ccccc1, 345.6
nitro: O=C(NC(S)[N+](=O)[O-])c1ccccc1, [NH]C(=O)c1ccccc1 + O=[N+]([O-])[CH]S, 345.9
methylthio: CSC(S)NC(=O)c1ccccc1, CS[CH]S + [NH]C(=O)c1ccccc1, 352.5
mercapto: O=C(NC(S)S)c1ccccc1, [NH]C(=O)c1ccccc1 + S[CH]S, 357.3
methylsulfonyl: CS(=O)(=O)C(S)NC(=O)c1ccccc1, CS(=O)(=O)[CH]S + [NH]C(=O)c1ccccc1, 360.4
dimethylamino: CN(C)C(S)NC(=O)c1ccccc1, CN(C)[CH]S + [NH]C(=O)c1ccccc1, 360.8
trifluoromethyl: O=C(NC(S)C(F)(F)F)c1ccccc1, [NH]C(=O)c1ccccc1 + FC(F)(F)[CH]S, 364.4
amino: NC(S)NC(=O)c1ccccc1, N[CH]S + [NH]C(=O)c1ccccc1, 364.7
chloro: O=C(NC(S)Cl)c1ccccc1, [NH]C(=O)c1ccccc1 + S[CH]Cl, 367.1
acetamido: CC(=O)NC(S)NC(=O)c1ccccc1, CC(=O)N[CH]S + [NH]C(=O)c1ccccc1, 368.5
bromo: O=C(NC(S)Br)c1ccccc1, [NH]C(=O)c1ccccc1 + S[CH]Br, 369.6
H: O=C(NCS)c1ccccc1, [NH]C(=O)c1ccccc1 + [CH2]S, 373.1
isopropyl: CC(C)C(S)NC(=O)c1ccccc1, CC(C)[CH]S + [NH]C(=O)c1ccccc1, 374.5
hydroxymethyl: O=C(NC(S)CO)c1ccccc1, [NH]C(=O)c1ccccc1 + OC[CH]S, 374.7
cyclopropyl: O=C(NC(S)C1CC1)c1ccccc1, [NH]C(=O)c1ccccc1 + S[CH]C1CC1, 374.7
tert-butyl: CC(C)(C)C(S)NC(=O)c1ccccc1, CC(C)(C)[CH]S + [NH]C(=O)c1ccccc1, 375.9
benzyl: O=C(NC(S)Cc1ccccc1)c1ccccc1, [NH]C(=O)c1ccccc1 + S[CH]Cc1ccccc1, 377.6
methyl: CC(S)NC(=O)c1ccccc1, C[CH]S + [NH]C(=O)c1ccccc1, 378.2
ethyl: CCC(S)NC(=O)c1ccccc1, CC[CH]S + [NH]C(=O)c1ccccc1, 378.8
methoxy: COC(S)NC(=O)c1ccccc1, CO[CH]S + [NH]C(=O)c1ccccc1, 379.1
hydroxy: O=C(NC(O)S)c1ccccc1, [NH]C(=O)c1ccccc1 + O[CH]S, 382.3
aminomethyl: NCC(S)NC(=O)c1ccccc1, NC[CH]S + [NH]C(=O)c1ccccc1, 382.3
acetoxy: CC(=O)OC(S)NC(=O)c1ccccc1, CC(=O)O[CH]S + [NH]C(=O)c1ccccc1, 387.2
fluoro: O=C(NC(F)S)c1ccccc1, [NH]C(=O)c1ccccc1 + F[CH]S, 394.6

Proton affinity:

substituent: molecule, product, proton affinity (kJ/mol)
formyl: CC(=O)NC(C=O)NC(=O)c1ccccc1, CC(=O)NC(C=O)NC(=[OH+])c1ccccc1, 883.4
methylsulfonyl: CC(=O)NC(NC(=O)c1ccccc1)S(C)(=O)=O, CC(=O)NC(NC(=[OH+])c1ccccc1)S(C)(=O)=O, 895.4
nitro: CC(=O)NC(NC(=O)c1ccccc1)[N+](=O)[O-], CC(=O)NC(NC(=[OH+])c1ccccc1)[N+](=O)[O-], 897.5
trifluoromethyl: CC(=O)NC(NC(=O)c1ccccc1)C(F)(F)F, CC(=O)NC(NC(=[OH+])c1ccccc1)C(F)(F)F, 898.0
methoxycarbonyl: COC(=O)C(NC(C)=O)NC(=O)c1ccccc1, COC(=O)C(NC(C)=O)NC(=[OH+])c1ccccc1, 910.5
cyano: CC(=O)NC(C#N)NC(=O)c1ccccc1, CC(=O)NC(C#N)NC(=[OH+])c1ccccc1, 913.5
methoxy: COC(NC(C)=O)NC(=O)c1ccccc1, COC(NC(C)=O)NC(=[OH+])c1ccccc1, 917.3
fluoro: CC(=O)NC(F)NC(=O)c1ccccc1, CC(=O)NC(F)NC(=[OH+])c1ccccc1, 921.6
methyl: CC(=O)NC(C)NC(=O)c1ccccc1, CC(=O)NC(C)NC(=[OH+])c1ccccc1, 925.7
bromo: CC(=O)NC(Br)NC(=O)c1ccccc1, CC(=O)NC(Br)NC(=[OH+])c1ccccc1, 925.9
chloro: CC(=O)NC(Cl)NC(=O)c1ccccc1, CC(=O)NC(Cl)NC(=[OH+])c1ccccc1, 927.7
carboxy: CC(=O)NC(NC(=O)c1ccccc1)C(=O)O, CC(=O)NC(NC(=[OH+])c1ccccc1)C(=O)O, 932.7
hydroxy: CC(=O)NC(O)NC(=O)c1ccccc1, CC(=O)NC(O)NC(=[OH+])c1ccccc1, 937.1
acetoxy: CC(=O)NC(NC(=O)c1ccccc1)OC(C)=O, CC(=O)NC(NC(=[OH+])c1ccccc1)OC(C)=O, 938.5
hydroxymethyl: CC(=O)NC(CO)NC(=O)c1ccccc1, CC(=O)NC(CO)NC(=[OH+])c1ccccc1, 939.5
acetamido: CC(=O)NC(NC(C)=O)NC(=O)c1ccccc1, CC(=O)NC(NC(C)=O)NC(=[OH+])c1ccccc1, 941.1
mercapto: CC(=O)NC(S)NC(=O)c1ccccc1, CC(=O)NC(S)NC(=[OH+])c1ccccc1, 942.6
acetyl: CC(=O)NC(NC(=O)c1ccccc1)C(C)=O, CC(=O)NC(NC(=[OH+])c1ccccc1)C(C)=O, 943.8
carbamoyl: CC(=O)NC(NC(=O)c1ccccc1)C(N)=O, CC(=O)NC(NC(=[OH+])c1ccccc1)C(N)=O, 944.2
H: CC(=O)NCNC(=O)c1ccccc1, CC(=O)NCNC(=[OH+])c1ccccc1, 949.0
amino: CC(=O)NC(N)NC(=O)c1ccccc1, CC(=O)NC(N)NC(=[OH+])c1ccccc1, 949.6
methylthio: CSC(NC(C)=O)NC(=O)c1ccccc1, CSC(NC(C)=O)NC(=[OH+])c1ccccc1, 956.0
ethynyl: C#CC(NC(C)=O)NC(=O)c1ccccc1, C#CC(NC(C)=O)NC(=[OH+])c1ccccc1, 957.0
dimethylamino: CC(=O)NC(NC(=O)c1ccccc1)N(C)C, CC(=O)NC(NC(=[OH+])c1ccccc1)N(C)C, 959.7
vinyl: C=CC(NC(C)=O)NC(=O)c1ccccc1, C=CC(NC(C)=O)NC(=[OH+])c1ccccc1, 961.5
cyclopropyl: CC(=O)NC(NC(=O)c1ccccc1)C1CC1, CC(=O)NC(NC(=[OH+])c1ccccc1)C1CC1, 964.4
ethyl: CCC(NC(C)=O)NC(=O)c1ccccc1, CCC(NC(C)=O)NC(=[OH+])c1ccccc1, 967.0
isopropyl: CC(=O)NC(NC(=O)c1ccccc1)C(C)C, CC(=O)NC(NC(=[OH+])c1ccccc1)C(C)C, 968.8
aminomethyl: CC(=O)NC(CN)NC(=O)c1ccccc1, CC(=O)NC(CN)NC(=[OH+])c1ccccc1, 972.8
tert-butyl: CC(=O)NC(NC(=O)c1ccccc1)C(C)(C)C, CC(=O)NC(NC(=[OH+])c1ccccc1)C(C)(C)C, 975.7

substituent: molecule, product, proton affinity (kJ/mol)
cyanomethyl: C[Si](C)(C)CC(=O)CCC#N, C[Si](C)(C)CC(=[OH+])CCC#N, 855.0
H: CC(=O)C[Si](C)(C)C, CC(=[OH+])C[Si](C)(C)C, 875.3
ethyl: CCCC(=O)C[Si](C)(C)C, CCCC(=[OH+])C[Si](C)(C)C, 882.7
2-thienyl: C[Si](C)(C)CC(=O)Cc1cccs1, C[Si](C)(C)CC(=[OH+])Cc1cccs1, 902.1
hydroxymethyl: C[Si](C)(C)CC(=O)CCO, C[Si](C)(C)CC(=[OH+])CCO, 907.7
methoxycarbonyl: COC(=O)CC(=O)C[Si](C)(C)C, COC(=O)CC(=[OH+])C[Si](C)(C)C, 915.6
carbamoyl: C[Si](C)(C)CC(=O)CC(N)=O, C[Si](C)(C)CC(=[OH+])CC(N)=O, 920.3